**Tautomers (calculated, isolated molecules, 298.15 K, machine-learned potential, ±0.4 kcal/mol)**

tautomer A     tautomer B         ΔH (A to B) (kcal/mol)  ΔG (A to B) (kcal/mol)  B at equilibrium (%)
OCCc1nnn[nH]1  OCCc1nn[nH]n1      -0.2                    0.1                     44
OCCc1noc(O)n1  O=c1[nH]c(CCO)no1  -9.1                    -9.5                    >99
OCCc1noc(O)n1  O=c1nc(CCO)[nH]o1  2.9                     2.7                     1
OCCc1noc(O)n1  OCC=C1N=C(O)ON1    28.6                    28.2                    <1
OCCc1noc(O)n1  O=C1NC(=CCO)NO1    14.1                    13.5                    <1
OCCn1ccnc1O    O=c1[nH]ccn1CCO    -11.0                   -10.4                   >99